Conformers, calculated (gas phase, atoms numbered as in the SMILES, hydrogens last, from a machine-learned potential, ±0.004 eV)

O=C(Nc1ccno1)N[C@@H]1C[C@@H](F)C1

conformer: shape, relative energy (eV)
- 1: O1-C2-N3-C4 -179°; C2-N3-C4-C5 178°; O1-C2-N9-C10 -3°; C2-N9-C10-C11 174°, 0.000
- 2: O1-C2-N3-C4 0°; C2-N3-C4-C5 -6°; O1-C2-N9-C10 8°; C2-N9-C10-C11 -78°, 0.009
- 3: O1-C2-N3-C4 -179°; C2-N3-C4-C5 174°; O1-C2-N9-C10 -4°; C2-N9-C10-C11 -106°, 0.016
- 4: O1-C2-N3-C4 172°; C2-N3-C4-C5 -22°; O1-C2-N9-C10 9°; C2-N9-C10-C11 -78°, 0.041
- 5: O1-C2-N3-C4 -2°; C2-N3-C4-C5 6°; O1-C2-N9-C10 -9°; C2-N9-C10-C11 176°, 0.048

C[Si](C)(C)[C@H]1CCc2ccc(NC(=O)CCO)cc2CC1

- 1: C1-Si2-C5-C6 169°; C10-C11-N12-C13 4°; C11-N12-C13-O14 -3°; N12-C13-C15-C16 166°; C13-C15-C16-O17 65°; hydrogen bond O17-H···O14 2.06 Å, 0.000
- 2: C1-Si2-C5-C6 52°; C10-C11-N12-C13 -2°; C11-N12-C13-O14 0°; N12-C13-C15-C16 -45°; C13-C15-C16-O17 73°; hydrogen bond N12-H···O17 2.00 Å, 0.047
- 3: C1-Si2-C5-C6 61°; C10-C11-N12-C13 -178°; C11-N12-C13-O14 0°; N12-C13-C15-C16 35°; C13-C15-C16-O17 -68°; hydrogen bond N12-H···O17 1.98 Å, 0.056
- 4: C1-Si2-C5-C6 58°; C10-C11-N12-C13 3°; C11-N12-C13-O14 0°; N12-C13-C15-C16 129°; C13-C15-C16-O17 -70°, 0.110
- 5: C1-Si2-C5-C6 179°; C10-C11-N12-C13 2°; C11-N12-C13-O14 1°; N12-C13-C15-C16 -166°; C13-C15-C16-O17 179°, 0.139

O=C(CCO)NCCl

- 1: O1-C2-C3-C4 8°; C2-C3-C4-O5 -64°; C3-C4-O5-H13 65°; O1-C2-N6-C7 -9°; C2-N6-C7-Cl8 -89°; hydrogen bond O5-H···O1 2.12 Å, 0.000
- 2: O1-C2-C3-C4 144°; C2-C3-C4-O5 71°; C3-C4-O5-H13 178°; O1-C2-N6-C7 8°; C2-N6-C7-Cl8 89°; hydrogen bond N6-H···O5 2.02 Å, 0.046
- 3: O1-C2-C3-C4 -3°; C2-C3-C4-O5 63°; C3-C4-O5-H13 -66°; O1-C2-N6-C7 168°; C2-N6-C7-Cl8 -78°; hydrogen bond O5-H···O1 2.12 Å, 0.050
- 4: O1-C2-C3-C4 -85°; C2-C3-C4-O5 -82°; C3-C4-O5-H13 82°; O1-C2-N6-C7 156°; C2-N6-C7-Cl8 -89°, 0.211

NS(=O)(=O)CN(COC(F)(F)F)c1nn[nH]n1

- 1: H18-N1-S2-O3 -173°; N1-S2-C5-N6 -59°; S2-C5-N6-C7 -95°; C5-N6-C7-O8 -76°; N6-C7-O8-C9 -175°, 0.000
- 2: H18-N1-S2-O3 176°; N1-S2-C5-N6 45°; S2-C5-N6-C7 64°; C5-N6-C7-O8 -93°; N6-C7-O8-C9 -170°, 0.033
- 3: H18-N1-S2-O3 135°; N1-S2-C5-N6 -60°; S2-C5-N6-C7 -91°; C5-N6-C7-O8 -75°; N6-C7-O8-C9 179°, 0.034
- 4: H18-N1-S2-O3 -15°; N1-S2-C5-N6 -45°; S2-C5-N6-C7 -62°; C5-N6-C7-O8 90°; N6-C7-O8-C9 179°, 0.071
- 5: H18-N1-S2-O3 130°; N1-S2-C5-N6 179°; S2-C5-N6-C7 -92°; C5-N6-C7-O8 -74°; N6-C7-O8-C9 174°, 0.077

CS(=O)(=O)c1nc2nc(NO)nnc2s1

- 1: C1-S2-C5-N6 -46°; N8-C9-N10-O11 18°; C9-N10-O11-H20 -15°; hydrogen bond O11-H···N8 2.00 Å, 0.000
- 2: C1-S2-C5-N6 -42°; N8-C9-N10-O11 -148°; C9-N10-O11-H20 -96°, 0.010
- 3: C1-S2-C5-N6 40°; N8-C9-N10-O11 -149°; C9-N10-O11-H20 -96°, 0.010

CC/C=C(\Cl)[C@H]1CCCN1C(F)(F)F

- 1: C1-C2-C3-C4 115°; C3-C4-C6-C7 -109°; C9-N10-C11-F12 -67°, 0.000
- 2: C1-C2-C3-C4 -105°; C3-C4-C6-C7 -109°; C9-N10-C11-F12 174°, 0.001
- 3: C1-C2-C3-C4 -99°; C3-C4-C6-C7 124°; C9-N10-C11-F12 -66°, 0.033
- 4: C1-C2-C3-C4 -113°; C3-C4-C6-C7 123°; C9-N10-C11-F12 53°, 0.034
- 5: C1-C2-C3-C4 108°; C3-C4-C6-C7 129°; C9-N10-C11-F12 -176°, 0.116